**Computed electron affinities of radicals (isolated molecules, 298.15 K, ±1.9 kJ/mol)**

radical: anion; electron affinity (kJ/mol)
N[CH]C(=O)CC(F)(F)F: N[CH-]C(=O)CC(F)(F)F; 144.9
[NH]CC(=O)CC(F)(F)F: [NH-]CC(=O)CC(F)(F)F; 166.0
O=C(O)[C]1CCC1O: O=C(O)[C-]1CCC1O; 188.7
[O]N=Cc1ncn[nH]1: [O-]N=Cc1ncn[nH]1; 256.7
NCC(=O)[CH]C(F)(F)F: NCC(=O)[CH-]C(F)(F)F; 279.3
[O]C1CCC1C(=O)O: O=C(O)C1CCC1[O-]; 282.8
[O]C(=O)C1CCC1O: O=C([O-])C1CCC1O; 368.5
ON=CC1=NC=N[N]1: ON=Cc1ncn[n-]1; 377.3